**Conformers, computed (isolated molecules, atoms numbered as in the SMILES, hydrogens last, machine-learned potential, ±0.1 kcal/mol)**

CO/C=N\C(=O)CC(C)(C)C

conformer,shape,relative energy (kcal/mol)
1,C1-O2-C3-N4 1°; C3-N4-C5-O6 68°; N4-C5-C7-C8 175°; C5-C7-C8-C9 64°,0.00
2,C1-O2-C3-N4 -1°; C3-N4-C5-O6 -70°; N4-C5-C7-C8 95°; C5-C7-C8-C9 63°,0.11
3,C1-O2-C3-N4 -177°; C3-N4-C5-O6 92°; N4-C5-C7-C8 -178°; C5-C7-C8-C9 -179°,0.76
4,C1-O2-C3-N4 -176°; C3-N4-C5-O6 92°; N4-C5-C7-C8 -93°; C5-C7-C8-C9 179°,1.13

CO/C=N/C(=O)CC(C)C

conformer,shape,relative energy (kcal/mol)
1,C1-O2-C3-N4 2°; C3-N4-C5-O6 35°; N4-C5-C7-C8 170°; C5-C7-C8-C9 -68°,0.00
2,C1-O2-C3-N4 2°; C3-N4-C5-O6 36°; N4-C5-C7-C8 60°; C5-C7-C8-C9 -179°,0.18
3,C1-O2-C3-N4 0°; C3-N4-C5-O6 -2°; N4-C5-C7-C8 -172°; C5-C7-C8-C9 -168°,0.49
4,C1-O2-C3-N4 -3°; C3-N4-C5-O6 -37°; N4-C5-C7-C8 115°; C5-C7-C8-C9 -62°,0.83
5,C1-O2-C3-N4 0°; C3-N4-C5-O6 0°; N4-C5-C7-C8 -179°; C5-C7-C8-C9 63°,1.74

CO/C=N\C(=O)CC(C)C

conformer,shape,relative energy (kcal/mol)
1,C1-O2-C3-N4 1°; C3-N4-C5-O6 67°; N4-C5-C7-C8 173°; C5-C7-C8-C9 169°,0.00
2,C1-O2-C3-N4 1°; C3-N4-C5-O6 66°; N4-C5-C7-C8 -167°; C5-C7-C8-C9 70°,0.40
3,C1-O2-C3-N4 -1°; C3-N4-C5-O6 -68°; N4-C5-C7-C8 72°; C5-C7-C8-C9 61°,0.61
4,C1-O2-C3-N4 -178°; C3-N4-C5-O6 94°; N4-C5-C7-C8 169°; C5-C7-C8-C9 169°,0.83
5,C1-O2-C3-N4 -178°; C3-N4-C5-O6 91°; N4-C5-C7-C8 -167°; C5-C7-C8-C9 69°,0.97

CO/C=N\C(=O)CC1CCC1

conformer,shape,relative energy (kcal/mol)
1,C1-O2-C3-N4 2°; C3-N4-C5-O6 67°; N4-C5-C7-C8 172°; C5-C7-C8-C9 -71°,0.00
2,C1-O2-C3-N4 0°; C3-N4-C5-O6 -69°; N4-C5-C7-C8 180°; C5-C7-C8-C9 -176°,0.42
3,C1-O2-C3-N4 1°; C3-N4-C5-O6 69°; N4-C5-C7-C8 -78°; C5-C7-C8-C9 -68°,0.76
4,C1-O2-C3-N4 -178°; C3-N4-C5-O6 93°; N4-C5-C7-C8 174°; C5-C7-C8-C9 -68°,0.91
5,C1-O2-C3-N4 -178°; C3-N4-C5-O6 93°; N4-C5-C7-C8 -173°; C5-C7-C8-C9 174°,1.04